**Enthalpies of isomers, calculated (isolated molecules, 298.15 K)**

C6H10FNO2 (±0.2 kcal/mol)

isomer: enthalpy above the lowest of these (kcal/mol)
- O=C(CCF)/N=C/CCO: 0.0
- O=C(CCF)/N=C\CCO: 0.3

C13H17N7S (±0.9 kcal/mol)

- CCn1ccc([C@H](Nc2nnsn2)[C@@H](C)c2ccc[nH]2)n1: 0.0
- CN(c1ncnnc1S)C(C)(C)C/C=N/c1ccnnc1: 42.9
- CSCNC1(/C=N/c2cnnc3nncnc23)CCCC1: 48.8

C7H11NO2 (±0.5 kcal/mol)

- C=CC[C@H](C=O)CC(N)=O: 0.0
- NCC/C=C/C(=O)CC=O: 18.6

C15H25BrN3PS2 (±0.3 kcal/mol)

- C[P@](CC#N)[C@]1(C)[C@@H]2C[C@H](CS)[C@@]21N[C@H]1[C@H](N)CSC[C@H]1Br: 0.0
- C[P@](CC#N)[C@]1(C)[C@@H]2C[C@@H](CS)[C@@]21N[C@@H]1[C@@H](N)CSC[C@H]1Br: 4.7
- C[P@](CC#N)[C@]1(C)[C@@H]2C[C@H](CS)[C@@]21N[C@H]1[C@@H](N)CSC[C@H]1Br: 4.8